# Calculated conformers (isolated molecules, atoms numbered as in the SMILES, hydrogens last, ±0.004 eV)

## NC(=O)/C=C/C=N/c1ccncc1

| conformer | shape | ΔE (eV) |
| --- | --- | --- |
| 1 | H14-N1-C2-O3 -179°; N1-C2-C4-C5 180°; C4-C5-C6-N7 -179°; C6-N7-C8-C9 -94° | 0.000 |
| 2 | H14-N1-C2-O3 9°; N1-C2-C4-C5 -19°; C4-C5-C6-N7 -179°; C6-N7-C8-C9 -94° | 0.035 |
| 3 | H14-N1-C2-O3 -158°; N1-C2-C4-C5 26°; C4-C5-C6-N7 6°; C6-N7-C8-C9 -135° | 0.121 |

## NC(=O)/C=C\C=N/c1ccncc1

| conformer | shape | ΔE (eV) |
| --- | --- | --- |
| 1 | H14-N1-C2-O3 4°; N1-C2-C4-C5 174°; C4-C5-C6-N7 177°; C6-N7-C8-C9 -78° | 0.000 |
| 2 | H14-N1-C2-O3 -173°; N1-C2-C4-C5 -173°; C4-C5-C6-N7 -179°; C6-N7-C8-C9 -95° | 0.001 |
| 3 | H14-N1-C2-O3 9°; N1-C2-C4-C5 -49°; C4-C5-C6-N7 175°; C6-N7-C8-C9 -85° | 0.079 |
| 4 | H14-N1-C2-O3 9°; N1-C2-C4-C5 -50°; C4-C5-C6-N7 173°; C6-N7-C8-C9 100° | 0.079 |
| 5 | H14-N1-C2-O3 165°; N1-C2-C4-C5 -52°; C4-C5-C6-N7 177°; C6-N7-C8-C9 -103° | 0.083 |

## NC(=O)/C=C\C=N\c1ccncc1

| conformer | shape | ΔE (eV) |
| --- | --- | --- |
| 1 | H14-N1-C2-O3 175°; N1-C2-C4-C5 175°; C4-C5-C6-N7 177°; C6-N7-C8-C9 42° | 0.000 |
| 2 | H14-N1-C2-O3 162°; N1-C2-C4-C5 -48°; C4-C5-C6-N7 178°; C6-N7-C8-C9 -46° | 0.105 |
| 3 | H14-N1-C2-O3 -177°; N1-C2-C4-C5 -11°; C4-C5-C6-N7 11°; C6-N7-C8-C9 -135°; hydrogen bond N1-H···N7 1.86 Å | 0.114 |

## NC(=O)/N=C/C=C\c1ccc(N)cc1

| conformer | shape | ΔE (eV) |
| --- | --- | --- |
| 1 | H15-N1-C2-O3 177°; N1-C2-N4-C5 -175°; N4-C5-C6-C7 172°; C6-C7-C8-C9 -34°; C10-C11-N12-H22 159° | 0.000 |
| 2 | H15-N1-C2-O3 -178°; N1-C2-N4-C5 176°; N4-C5-C6-C7 -172°; C6-C7-C8-C9 -150°; C10-C11-N12-H22 -158° | 0.005 |

## NC(=O)/N=C\C=C/c1ccc(N)cc1

| conformer | shape | ΔE (eV) |
| --- | --- | --- |
| 1 | H15-N1-C2-O3 12°; N1-C2-N4-C5 -124°; N4-C5-C6-C7 -172°; C6-C7-C8-C9 -146°; C10-C11-N12-H22 159° | 0.000 |
| 2 | H15-N1-C2-O3 162°; N1-C2-N4-C5 -121°; N4-C5-C6-C7 169°; C6-C7-C8-C9 -37°; C10-C11-N12-H22 -24° | 0.008 |

## N/C=C/C=N/C(N)=O

| conformer | shape | ΔE (eV) |
| --- | --- | --- |
| 1 | H9-N1-C2-C3 -14°; C2-C3-C4-N5 -180°; C4-N5-C6-N7 -180°; N5-C6-N7-H14 -4° | 0.000 |
| 2 | H9-N1-C2-C3 -165°; C2-C3-C4-N5 1°; C4-N5-C6-N7 -179°; N5-C6-N7-H14 179° | 0.094 |